# Vibrations (calculated, gas phase, harmonic)

## C=C[C@@H]1C[C@@H](C)S[C@](S)(Cc2ccc(C(N)=O)nc2C)C1, C16H22N2OS2

Frequencies (harmonic, cm-1): 25, 34, 51, 63, 74, 85, 114, 118, 138, 147, 168, 179, 197, 212, 229, 237, 268, 280, 287, 300, 311, 332, 337, 367, 385, 396, 404, 414, 451, 495, 510, 527, 539, 557, 602, 614, 616, 640, 650, 691, 708, 732, 738, 788, 824, 872, 874, 885, 904, 925, 934, 941, 948, 974, 1003, 1011, 1012, 1020, 1024, 1046, 1059, 1090, 1096, 1100, 1124, 1140, 1151, 1179, 1184, 1213, 1223, 1243, 1267, 1281, 1288, 1297, 1310, 1324, 1330, 1343, 1347, 1385, 1397, 1398, 1408, 1417, 1438, 1464, 1470, 1480, 1484, 1489, 1499, 1499, 1511, 1515, 1596, 1621, 1636, 1693, 1764, 2662, 3013, 3020, 3037, 3046, 3049, 3052, 3052, 3067, 3074, 3102, 3116, 3122, 3125, 3143, 3143, 3150, 3192, 3227, 3234, 3599, 3748
Zero-point energy: 222.9 kcal/mol
Entropy at 298.15 K (vibrations below 60 cm^-1 counted as 60): 641.1 J/(mol K)
Rotational constants (GHz): 0.490, 0.140, 0.128

## C=C[C@@H]1C[C@@H](/C=C/c2nc[nH]n2)C[C@@H]2CCCCC[C@@H]21, C17H25N3

Frequencies (harmonic, cm-1): 28, 35, 44, 56, 90, 108, 117, 129, 146, 202, 227, 256, 278, 291, 311, 316, 320, 354, 372, 397, 413, 426, 487, 495, 508, 531, 565, 612, 675, 685, 717, 756, 763, 794, 805, 815, 850, 860, 866, 871, 876, 916, 921, 934, 962, 976, 991, 995, 997, 1000, 1010, 1022, 1031, 1076, 1080, 1086, 1093, 1102, 1111, 1121, 1136, 1139, 1156, 1177, 1195, 1215, 1227, 1246, 1255, 1271, 1282, 1294, 1298, 1303, 1317, 1322, 1324, 1326, 1338, 1347, 1350, 1363, 1371, 1376, 1378, 1387, 1396, 1400, 1401, 1407, 1420, 1466, 1482, 1483, 1488, 1492, 1494, 1496, 1500, 1503, 1510, 1544, 1685, 1720, 2982, 3001, 3008, 3012, 3012, 3017, 3020, 3022, 3026, 3028, 3031, 3058, 3062, 3064, 3067, 3070, 3075, 3082, 3136, 3143, 3156, 3176, 3230, 3267, 3680
Zero-point energy: 251.0 kcal/mol
Entropy at 298.15 K (vibrations below 60 cm^-1 counted as 60): 575.7 J/(mol K)
Rotational constants (GHz): 0.778, 0.134, 0.126

## C=C[C@@H]1C[C@@H](/C=C\c2nc[nH]n2)C[C@@H]2CCCCC[C@@H]21, C17H25N3

Frequencies (harmonic, cm-1): 23, 50, 56, 78, 83, 92, 112, 136, 187, 189, 204, 240, 248, 288, 299, 318, 326, 366, 377, 382, 443, 496, 511, 535, 546, 562, 589, 603, 675, 678, 701, 733, 746, 753, 782, 815, 830, 846, 867, 873, 884, 925, 930, 947, 962, 968, 976, 990, 995, 997, 1000, 1025, 1030, 1040, 1059, 1070, 1082, 1092, 1108, 1120, 1154, 1163, 1166, 1177, 1185, 1204, 1226, 1234, 1250, 1267, 1274, 1283, 1298, 1304, 1312, 1318, 1329, 1338, 1347, 1352, 1358, 1363, 1368, 1382, 1390, 1393, 1402, 1406, 1408, 1414, 1425, 1457, 1483, 1484, 1488, 1492, 1498, 1500, 1509, 1510, 1515, 1536, 1689, 1700, 2980, 2986, 2996, 3013, 3020, 3022, 3026, 3032, 3038, 3043, 3053, 3058, 3067, 3071, 3077, 3081, 3084, 3093, 3123, 3146, 3153, 3187, 3238, 3268, 3679
Zero-point energy: 251.2 kcal/mol
Entropy at 298.15 K (vibrations below 60 cm^-1 counted as 60): 573.2 J/(mol K)
Rotational constants (GHz): 0.541, 0.194, 0.156